Isomers, calculated (isolated molecules, 298.15 K, machine-learned potential, ±0.02 eV)

C5H10N2O2:

{"isomer": "N[C@H]1CCN(C(=O)O)C1", "delta_h_relative_to_the_lowest_isomer_listed_ev": 0.000}
{"isomer": "NC(=O)N1CC[C@H](O)C1", "delta_h_relative_to_the_lowest_isomer_listed_ev": 0.147}
{"isomer": "CNC(=O)[C@H](N)C(C)=O", "delta_h_relative_to_the_lowest_isomer_listed_ev": 0.291}
{"isomer": "CC(=O)CNC(=O)CN", "delta_h_relative_to_the_lowest_isomer_listed_ev": 0.366}
{"isomer": "CCNC(=O)[C@H](N)C=O", "delta_h_relative_to_the_lowest_isomer_listed_ev": 0.520}
{"isomer": "C[C@H](N)C(=O)NCC=O", "delta_h_relative_to_the_lowest_isomer_listed_ev": 0.574}
{"isomer": "C=C[C@H](N)C(=O)NCO", "delta_h_relative_to_the_lowest_isomer_listed_ev": 0.992}
{"isomer": "NN1CC[C@H](C(=O)O)C1", "delta_h_relative_to_the_lowest_isomer_listed_ev": 1.319}
{"isomer": "CNC(=O)[C@H](N)[C@H]1CO1", "delta_h_relative_to_the_lowest_isomer_listed_ev": 1.598}
{"isomer": "NC(=O)[C@H]1CCN(O)C1", "delta_h_relative_to_the_lowest_isomer_listed_ev": 1.745}
{"isomer": "CN1CC[C@H]([N+](=O)[O-])C1", "delta_h_relative_to_the_lowest_isomer_listed_ev": 3.719}
{"isomer": "C[C@H]1CCN([N+](=O)[O-])C1", "delta_h_relative_to_the_lowest_isomer_listed_ev": 3.857}

C8H11NO3:

{"isomer": "CCOCOC(=O)[C@H]1C[C@@H]1C#N", "delta_h_relative_to_the_lowest_isomer_listed_ev": 0.000}
{"isomer": "C#CCC(=O)OC(=O)CN(C)C", "delta_h_relative_to_the_lowest_isomer_listed_ev": 0.832}